**Computed tautomers (isolated molecules, 298.15 K, ±0.3 to 0.8 kcal/mol)**

tautomer A,tautomer B,ΔH (A to B) (kcal/mol),ΔG (A to B) (kcal/mol)
NCC(NC(=O)c1ccccc1)=C(N)O,NCC(NC(=O)c1ccccc1)C(N)=O,-23.1,-22.7
N=C(O)C(CN)N=C(O)c1ccccc1,NCC(NC(=O)c1ccccc1)C(N)=O,-23.8,-23.9
NCC(N=C(O)c1ccccc1)C(N)=O,NCC(NC(=O)c1ccccc1)C(N)=O,-10.6,-11.3
NCC(N=C(O)c1ccccc1)=C(N)O,NCC(NC(=O)c1ccccc1)C(N)=O,-29.9,-29.9
CC(C)(C)CC#CC=C(N)O,CC(C)(C)CC#CCC(N)=O,-16.2,-16.5
CC(C)(C)CC#CCC(=N)O,CC(C)(C)CC#CCC(N)=O,-11.7,-12.1
C=CC(N=CCc1ccc(C#N)cc1)=C(O)OC,C=CC(NC=Cc1ccc(C#N)cc1)C(=O)OC,-18.3,-18.4
C=CC(NC=Cc1ccc(C#N)cc1)=C(O)OC,C=CC(NC=Cc1ccc(C#N)cc1)C(=O)OC,-18.9,-18.9
C=CC(N=CCc1ccc(C#N)cc1)C(=O)OC,C=CC(NC=Cc1ccc(C#N)cc1)C(=O)OC,-3.0,-2.7
C=C(O)OC1CC(=[N+]([O-])O)CCC1O,CC(=O)OC1CC([N+](=O)[O-])CCC1O,-39.6,-39.0
CC(=O)OC1CC(=[N+]([O-])O)CCC1O,CC(=O)OC1CC([N+](=O)[O-])CCC1O,-12.3,-11.1
C=C(O)OC1CC([N+](=O)[O-])CCC1O,CC(=O)OC1CC([N+](=O)[O-])CCC1O,-28.0,-27.7
CC(=O)C(O)=CCC(=O)N(C)C,CC(=O)C(O)C=CC(=O)N(C)C,8.4,8.3
C=C(O)C(=O)CC=C(O)N(C)C,CC(=O)C(O)C=CC(=O)N(C)C,-14.6,-16.5
C=C(O)C(O)=CC=C(O)N(C)C,CC(=O)C(O)C=CC(=O)N(C)C,-25.1,-26.2
CC(=O)C(=O)CCC(=O)N(C)C,CC(=O)C(O)C=CC(=O)N(C)C,12.1,12.4
COC(O)=C1C=C(C=C(O)O)N=N1,COC(=O)c1cc(CC(=O)O)[nH]n1,-42.0,-42.9
COC(=O)c1cc(CC(=O)O)n[nH]1,COC(=O)c1cc(CC(=O)O)[nH]n1,1.3,1.6
COC(O)=C1C=C(CC(=O)O)N=N1,COC(=O)c1cc(CC(=O)O)[nH]n1,-28.9,-29.6
COC(=O)C1C=C(CC(=O)O)N=N1,COC(=O)c1cc(CC(=O)O)[nH]n1,-30.5,-30.1
C=C(O)OCS(N)(=O)=O,CC(=O)OCS(N)(=O)=O,-25.5,-26.2
COC(=O)C1C=C(S(C)(=O)=O)N=N1,COC(=O)c1cc(S(C)(=O)=O)[nH]n1,-31.7,-31.3
COC(O)=C1C=C(S(C)(=O)=O)N=N1,COC(=O)c1cc(S(C)(=O)=O)[nH]n1,-27.5,-27.7
COC(=O)c1cc(S(C)(=O)=O)n[nH]1,COC(=O)c1cc(S(C)(=O)=O)[nH]n1,2.1,2.2
C=CN1CCC(=C(O)OC)CC1,C=CN1CCC(C(=O)OC)CC1,-27.7,-27.3
CC(=O)NCOC(O)C(=N)C=O,CC(=O)NCOC(=O)C(N)C=O,-18.0,-18.9
CC(O)=NCOC(=O)C(=N)CO,CC(=O)NCOC(=O)C(N)C=O,-17.4,-18.4
CC(O)=NCOC(=O)C(N)=CO,CC(=O)NCOC(=O)C(N)C=O,-13.1,-14.7
C=C(O)CC(C)CN,CC(=O)CC(C)CN,-9.9,-11.2
CC(O)=CC(C)CN,CC(=O)CC(C)CN,-8.5,-9.3
C#CC=C(O)SC,C#CCC(=O)SC,-12.9,-13.1